**Calculated conformers of C=C[C@@H](O/C=C\[C@H]1CO1)C(C)C (isolated molecules, atoms numbered as in the SMILES, hydrogens last, machine-learned potential, ±0.4 kJ/mol)**

| conformer | shape | energy above the lowest (kJ/mol) |
| --- | --- | --- |
| 1 | C1-C2-C3-O4 121°; C2-C3-O4-C5 -68°; C3-O4-C5-C6 178°; C5-C6-C7-C8 150°; C2-C3-C10-C11 -177° | 0.0 |
| 2 | C1-C2-C3-O4 129°; C2-C3-O4-C5 -67°; C3-O4-C5-C6 164°; C5-C6-C7-C8 151°; C2-C3-C10-C11 69° | 1.3 |
| 3 | C1-C2-C3-O4 129°; C2-C3-O4-C5 -68°; C3-O4-C5-C6 174°; C5-C6-C7-C8 151°; C2-C3-C10-C11 -60° | 2.0 |
| 4 | C1-C2-C3-O4 132°; C2-C3-O4-C5 -164°; C3-O4-C5-C6 -164°; C5-C6-C7-C8 150°; C2-C3-C10-C11 69° | 4.9 |
| 5 | C1-C2-C3-O4 120°; C2-C3-O4-C5 -70°; C3-O4-C5-C6 -172°; C5-C6-C7-C8 58°; C2-C3-C10-C11 -178° | 7.2 |